## Computed conformers (isolated molecules, atoms numbered as in the SMILES, hydrogens last, ±0.1 kcal/mol)

### COCC(=O)NC1C[C@H]2CCC[C@@H]2C1

conformer: shape | relative energy (kcal/mol)
- 1: C1-O2-C3-C4 -179°; O2-C3-C4-O5 -180°; C3-C4-N6-C7 179°; C4-N6-C7-C8 -78° | 0.00
- 2: C1-O2-C3-C4 -180°; O2-C3-C4-O5 177°; C3-C4-N6-C7 178°; C4-N6-C7-C8 162° | 0.01
- 3: C1-O2-C3-C4 81°; O2-C3-C4-O5 -163°; C3-C4-N6-C7 177°; C4-N6-C7-C8 -77° | 0.53
- 4: C1-O2-C3-C4 84°; O2-C3-C4-O5 -167°; C3-C4-N6-C7 175°; C4-N6-C7-C8 162° | 0.54
- 5: C1-O2-C3-C4 82°; O2-C3-C4-O5 -163°; C3-C4-N6-C7 179°; C4-N6-C7-C8 83° | 1.11

### O=CN(C(=O)O)c1ccc(C(F)(F)F)cc1

- 1: O1-C2-N3-C4 -2°; C2-N3-C4-O5 -179°; N3-C4-O6-H18 1°; C2-N3-C7-C8 -57°; C9-C10-C11-F12 162°; hydrogen bond O6-H···O1 1.66 Å | 0.00
- 2: O1-C2-N3-C4 179°; C2-N3-C4-O5 2°; N3-C4-O6-H18 180°; C2-N3-C7-C8 -111°; C9-C10-C11-F12 -46° | 1.35
- 3: O1-C2-N3-C4 -180°; C2-N3-C4-O5 180°; N3-C4-O6-H18 -180°; C2-N3-C7-C8 60°; C9-C10-C11-F12 139° | 1.88
- 4: O1-C2-N3-C4 -179°; C2-N3-C4-O5 -5°; N3-C4-O6-H18 -1°; C2-N3-C7-C8 -68°; C9-C10-C11-F12 -15° | 5.18
- 5: O1-C2-N3-C4 5°; C2-N3-C4-O5 -178°; N3-C4-O6-H18 180°; C2-N3-C7-C8 -122°; C9-C10-C11-F12 -102° | 6.27

### C=C[C@H](CCO)OC(=O)C[C@H]1CO1

- 1: C1-C2-C3-C4 131°; C2-C3-C4-C5 177°; C3-C4-C5-O6 -60°; C4-C5-O6-H22 79°; C2-C3-O7-C8 -137°; hydrogen bond O6-H···O9 2.01 Å | 0.00
- 2: C1-C2-C3-C4 -8°; C2-C3-C4-C5 179°; C3-C4-C5-O6 -62°; C4-C5-O6-H22 81°; C2-C3-O7-C8 -139°; hydrogen bond O6-H···O9 2.00 Å | 0.22
- 3: C1-C2-C3-C4 -127°; C2-C3-C4-C5 -177°; C3-C4-C5-O6 79°; C4-C5-O6-H22 -50°; C2-C3-O7-C8 -84° | 2.29
- 4: C1-C2-C3-C4 -120°; C2-C3-C4-C5 157°; C3-C4-C5-O6 68°; C4-C5-O6-H22 -79°; C2-C3-O7-C8 -137°; hydrogen bond O6-H···O9 1.97 Å | 3.08
- 5: C1-C2-C3-C4 -122°; C2-C3-C4-C5 64°; C3-C4-C5-O6 62°; C4-C5-O6-H22 -175°; C2-C3-O7-C8 -81° | 3.42

### C=C[C@H](CCO)OC(=O)C[C@@H]1CO1

- 1: C1-C2-C3-C4 -5°; C2-C3-C4-C5 -172°; C3-C4-C5-O6 -52°; C4-C5-O6-H22 105°; C2-C3-O7-C8 -87°; hydrogen bond O6-H···O13 1.99 Å | 0.00
- 2: C1-C2-C3-C4 -123°; C2-C3-C4-C5 179°; C3-C4-C5-O6 -60°; C4-C5-O6-H22 80°; C2-C3-O7-C8 -140°; hydrogen bond O6-H···O9 1.99 Å | 0.97
- 3: C1-C2-C3-C4 -128°; C2-C3-C4-C5 -176°; C3-C4-C5-O6 89°; C4-C5-O6-H22 -87°; C2-C3-O7-C8 -85°; hydrogen bond O6-H···O13 1.99 Å | 1.08
- 4: C1-C2-C3-C4 123°; C2-C3-C4-C5 -63°; C3-C4-C5-O6 73°; C4-C5-O6-H22 -67°; C2-C3-O7-C8 -154° | 2.69
- 5: C1-C2-C3-C4 119°; C2-C3-C4-C5 174°; C3-C4-C5-O6 75°; C4-C5-O6-H22 -172°; C2-C3-O7-C8 -143° | 2.98

### NN[C@H]1CCSC[C@H](S(=O)(=O)N[C@]23CC[C@H](C(N)=O)C[C@H]2C3)C1

- 1: H24-N1-N2-C3 29°; N1-N2-C3-C4 76°; C7-C8-S9-O10 -53°; C8-S9-N12-C13 91°; S9-N12-C13-C14 66° | 0.00
- 2: H24-N1-N2-C3 90°; N1-N2-C3-C4 166°; C7-C8-S9-O10 51°; C8-S9-N12-C13 -122°; S9-N12-C13-C14 -61°; hydrogen bond N1-H···O11 2.20 Å | 0.78
- 3: H24-N1-N2-C3 126°; N1-N2-C3-C4 165°; C7-C8-S9-O10 179°; C8-S9-N12-C13 -136°; S9-N12-C13-C14 89° | 1.73
- 4: H24-N1-N2-C3 -74°; N1-N2-C3-C4 177°; C7-C8-S9-O10 -47°; C8-S9-N12-C13 67°; S9-N12-C13-C14 54°; hydrogen bond N1-H···O19 2.20 Å | 1.75
- 5: H24-N1-N2-C3 -156°; N1-N2-C3-C4 64°; C7-C8-S9-O10 -58°; C8-S9-N12-C13 -137°; S9-N12-C13-C14 -63° | 3.87

### COCC(=O)/C=C/C#N

- 1: C1-O2-C3-C4 -180°; O2-C3-C4-O5 180°; C3-C4-C6-C7 180° | 0.00
- 2: C1-O2-C3-C4 -73°; O2-C3-C4-O5 152°; C3-C4-C6-C7 177° | 0.39
- 3: C1-O2-C3-C4 69°; O2-C3-C4-O5 -138°; C3-C4-C6-C7 2° | 1.07
- 4: C1-O2-C3-C4 75°; O2-C3-C4-O5 -2°; C3-C4-C6-C7 -179° | 1.23
- 5: C1-O2-C3-C4 -175°; O2-C3-C4-O5 142°; C3-C4-C6-C7 -3° | 1.61